Electron affinities of radicals, computed (gas phase, 298.15 K, machine-learned potential, ±0.03 eV)

| radical | anion | electron affinity (eV) |
| --- | --- | --- |
| O=C[CH]C(Cc1ccccc1)Cc1ccco1 | O=C[CH-]C(Cc1ccccc1)Cc1ccco1 | 2.172 |